Computed positions (Å) and forces (eV/Å, ±0.009), a distorted molecule. Atoms in the order of the SMILES, hydrogens last

CC(=O)CCOC(=O)/C=C/CCl:

Energy above the relaxed shape: 1.408 eV

Positions:
C1 -1.164 1.402 -3.960
C2 -1.696 1.503 -2.532
O3 -2.696 1.923 -2.198
C4 -0.585 1.090 -1.438
C5 -1.242 1.081 -0.077
O6 -0.269 0.825 0.862
C7 0.018 -0.534 1.011
O8 -0.529 -1.348 0.360
C9 0.945 -0.737 2.133
C10 1.344 -1.980 2.461
C11 2.290 -2.387 3.412
Cl12 3.126 -0.907 4.381
H13 -0.906 0.424 -4.239
H14 -0.256 2.023 -4.106
H15 -2.024 1.765 -4.682
H16 0.267 1.739 -1.606
H17 -0.317 0.013 -1.729
H18 -1.540 2.098 0.181
H19 -2.098 0.454 -0.063
H20 1.378 0.126 2.687
H21 0.900 -2.731 1.899
H22 3.199 -2.936 3.145
H23 1.824 -2.980 4.203

Forces:
C1 -2.264 2.301 -1.261
C2 8.160 -2.392 -0.796
O3 -6.410 2.356 1.449
C4 -1.980 -1.922 -2.341
C5 0.683 2.504 -1.392
O6 1.479 -2.319 2.011
C7 -0.196 2.930 1.340
O8 -0.588 -1.838 -1.090
C9 1.377 0.233 0.965
C10 -1.019 2.575 -1.814
C11 2.673 0.393 3.792
Cl12 -0.995 -1.445 -0.951
H13 0.296 -1.441 -0.145
H14 -0.637 -0.202 0.241
H15 1.824 -0.600 1.308
H16 0.153 0.075 0.466
H17 0.008 1.508 0.477
H18 -0.365 -0.090 -0.221
H19 -0.513 -0.800 0.229
H20 -0.570 -0.612 -0.730
H21 -0.701 -1.607 -0.939
H22 -0.461 0.193 -0.674
H23 0.045 0.197 0.079